**Tautomers, computed (gas phase, 298.15 K, ±1.4 to 3 kJ/mol)**

tautomer A	tautomer B	ΔH (A to B) (kJ/mol)	ΔG (A to B) (kJ/mol)
Cc1cnnn1C(C1CC1)=[N+]([O-])O	Cc1cnnn1C(C1CC1)[N+](=O)[O-]	-48.5	-47.8
Cc1csc(C#N)c1N=Cc1csc(=O)[nH]1	Cc1csc(C#N)c1N=Cc1csc(O)n1	45.3	45.1
Cc1csc(C(O)=Cn2nnc3c(F)cccc32)c1	Cc1csc(C(=O)Cn2nnc3c(F)cccc32)c1	-24.7	-25.2
CC1=CSC(C(=O)O)C1=N	Cc1csc(C(=O)O)c1N	-76.3	-76.8
CC1=NC(=CN=O)NN1	Cc1n[nH]c(C=NO)n1	-156.0	-156.0
C=c1nnc(=CNO)[nH]1	Cc1n[nH]c(C=NO)n1	-188.5	-190.0
CC1=NNC(=CN=O)N1	Cc1n[nH]c(C=NO)n1	-85.4	-88.8
Cc1nc(CN=O)n[nH]1	Cc1n[nH]c(C=NO)n1	-75.2	-71.1
Cc1nn[nH]c1Br	Cc1n[nH]nc1Br	-21.1	-20.1
Cc1nn[nH]c1CN=c1cc[nH]c(C(F)(F)F)c1	Cc1n[nH]nc1CNc1ccnc(C(F)(F)F)c1	-76.0	-75.5
Cc1nn[nH]c1CNc1ccnc(C(F)(F)F)c1	Cc1n[nH]nc1CNc1ccnc(C(F)(F)F)c1	-21.9	-24.0
Cc1[nH]nnc1CNc1ccnc(C(F)(F)F)c1	Cc1n[nH]nc1CNc1ccnc(C(F)(F)F)c1	-12.1	-17.0
Cc1[nH]nnc1CN=c1cc[nH]c(C(F)(F)F)c1	Cc1n[nH]nc1CNc1ccnc(C(F)(F)F)c1	-78.7	-79.9
Cc1[nH]c(C(=O)O)nc1C(F)F	Cc1nc(C(=O)O)[nH]c1C(F)F	7.0	6.8
CC1=NC(C(=O)O)N=C1C(F)F	Cc1nc(C(=O)O)[nH]c1C(F)F	-88.6	-88.1
CC1=NC(=C(O)O)N=C1C(F)F	Cc1nc(C(=O)O)[nH]c1C(F)F	-80.7	-81.1